Isomers (calculated, gas phase, 298.15 K)

**C6H14N2O (±0.19 kcal/mol)**

isomer: ΔH relative to the lowest isomer listed (kcal/mol)
- CN(C)[C@H]1N[C@@H]1CCO: 0.0
- CN(C)[C@H]1N[C@H]1CCO: 0.2

**C17H28N2O2 (±0.3 kcal/mol)**

- c1c[nH]c(OC[C@H]2C[C@H](OCC3CCCCC3)CCN2)c1: 1.8
- c1c[nH]c(OC[C@H]2C[C@@H](OCC3CCCCC3)CCN2)c1: 0.0

**C14H16O2 (±0.3 kcal/mol)**

- C=C(C)CC(=O)/C=C\c1ccc(OC)cc1: 4.8
- C=C(C)CC(=O)/C=C/c1ccc(OC)cc1: 0.0

**C5H4N2O2 (±0.4 kcal/mol)**

- N#CCOC(=O)CC#N: 28.9
- N#C/C=C/C=C/[N+](=O)[O-]: 104.2
- C#CN(CC#N)C(=O)O: 55.2
- C#C[C@H](NC#N)C(=O)O: 60.3
- N#C[C@H]1CC(=O)NC1=O: 0.0
- C#C[C@H]1NC(=O)NC1=O: 29.4
- O=C(O)c1ccncn1: 4.1
- O=NOc1ccccn1 (2-nitrosooxypyridine): 73.8
- C#CCN(C#N)C(=O)O: 55.7
- N#CCC#CC[N+](=O)[O-]: 125.5
- O=[N+]([O-])c1ccccn1 (2-nitropyridine): 79.2
- O=[N+]([O-])c1cccnc1 (3-nitropyridine): 79.6

**C4H5N3O2 (±0.4 kcal/mol)**

- Cn1ncc(C(=O)O)n1: 20.3
- CC(=O)Nc1cnno1: 42.8
- C=CCOc1nnon1: 97.6
- COC(=O)c1c[nH]nn1: 33.0
- CC(=O)Nc1ncno1: 26.8
- Cc1ncnn1C(=O)O: 0.0

**C19H24N2O (±0.3 kcal/mol)**

- c1ccc2c(OCN3CCC[C@H]4CCNC[C@H]43)cccc2c1: 0.0
- c1ccc2c(OCN3CCC[C@H]4CCNC[C@@H]43)cccc2c1: 0.5

**C11H14O3S (±0.7 kcal/mol)**

- CSCC(=O)C[C@H](O)Oc1ccccc1: 4.0
- Cc1ccc(/C=C(\O)CS(C)(=O)=O)cc1: 4.9
- CC(=O)CCC(=O)C[C@H](O)c1cccs1: 0.0
- C[S@](=O)CC(=O)C[C@@H](O)c1ccccc1: 13.3
- Cc1ccc(CC(=O)[C@H](O)[S@@](C)=O)cc1: 11.7

**C11H9NO2 (±0.2 kcal/mol)**

- N#Cc1cccc(/C=C\CC(=O)O)c1: 1.4
- N#Cc1cccc(/C=C/CC(=O)O)c1: 0.0